**Bond lengths and angles (computed, gas phase, atoms numbered as in the SMILES, hydrogens last)**

CC(C)c1cccc(OCc2ccccc2)n1

bond,length (Å)
C1-C2,1.526
C2-C3,1.529
C2-C4,1.507
C4:C5,1.384
C5:C6,1.397
C6:C7,1.378
C7:C8,1.400
C8-O9,1.352
O9-C10,1.428
C10-C11,1.505
C11:C12,1.392
C12:C13,1.391
C13:C14,1.391
C14:C15,1.391
C15:C16,1.390
C8:N17,1.316
N17:C4,1.347
C16:C11,1.392

angle,value (degrees)
C1-C2-C3,110.7
C1-C2-C4,111.0
C3-C2-C4,109.8
C2-C4-C5,122.3
C2-C4-N17,115.7
C5-C4-N17,122.0
C4-C5-C6,118.8
C5-C6-C7,119.6
C6-C7-C8,117.1
C7-C8-O9,116.6
C7-C8-N17,124.3
O9-C8-N17,119.2
C8-O9-C10,116.2
O9-C10-C11,113.3

CO[C@@H]1CCC[C@H](S)O1

bond,length (Å)
C1-O2,1.419
O2-C3,1.379
C3-C4,1.510
C4-C5,1.525
C5-C6,1.526
C6-C7,1.520
C7-S8,1.800
C7-O9,1.415
O9-C3,1.425

angle,value (degrees)
C1-O2-C3,113.1
O2-C3-C4,109.4
O2-C3-O9,108.1
C4-C3-O9,110.6
C3-C4-C5,109.7
C4-C5-C6,110.5
C5-C6-C7,109.7
C6-C7-S8,113.7
C6-C7-O9,110.4
S8-C7-O9,109.0
C7-O9-C3,111.9